**Calculated geometry (isolated molecules, Å, at the energy minimum)**

CC(=O)/C=N\CS, C4H7NOS:

Rotational constants (GHz): 4.829, 1.242, 1.064

14
C4H7NOS
C -0.928 -0.491 2.075
C -0.418 0.096 0.788
O -0.030 1.243 0.701
C -0.443 -0.835 -0.397
N 0.283 -0.804 -1.442
C 1.309 0.212 -1.606
S 0.688 1.628 -2.542
H -1.969 -0.791 1.956
H -0.842 0.239 2.873
H -0.361 -1.389 2.323
H -1.170 -1.642 -0.333
H 2.093 -0.217 -2.224
H 1.731 0.568 -0.669
H 0.056 2.183 -1.502

CC(=O)/C=N/C[Si](C)(C)C, C7H15NOSi:

Rotational constants (GHz): 2.175, 0.507, 0.489

25
C7H15NOSi
C 1.700 3.088 1.155
C 2.505 2.064 0.408
O 3.540 2.327 -0.171
C 2.002 0.660 0.375
N 0.918 0.345 0.960
C 0.453 -1.016 0.839
Si -1.024 -1.076 -0.352
C -2.385 0.002 0.323
C -0.457 -0.454 -2.016
C -1.578 -2.854 -0.470
H 0.703 3.158 0.724
H 1.570 2.776 2.189
H 2.205 4.047 1.101
H 2.628 -0.048 -0.176
H 1.236 -1.703 0.493
H 0.104 -1.354 1.817
H -2.033 1.026 0.456
H -2.730 -0.360 1.292
H -3.242 0.022 -0.352
H -1.264 -0.516 -2.747
H -0.138 0.588 -1.961
H 0.381 -1.040 -2.396
H -1.883 -3.240 0.504
H -0.782 -3.495 -0.851
H -2.431 -2.947 -1.145

CC(=O)/C=N\C[Si](C)(C)C, C7H15NOSi:

Rotational constants (GHz): 2.055, 0.628, 0.580

25
C7H15NOSi
C -1.554 -2.171 2.974
C -0.946 -1.581 1.729
O 0.147 -1.919 1.320
C -1.791 -0.544 1.045
N -1.694 -0.093 -0.144
C -0.657 -0.505 -1.054
Si 0.730 0.792 -1.085
C 2.066 0.125 -2.205
C 0.036 2.386 -1.760
C 1.398 1.065 0.634
H -2.532 -2.598 2.750
H -1.709 -1.384 3.714
H -0.897 -2.933 3.379
H -2.614 -0.158 1.644
H -0.219 -1.481 -0.838
H -1.087 -0.506 -2.058
H 2.494 -0.792 -1.798
H 2.873 0.850 -2.316
H 1.679 -0.096 -3.201
H 0.798 3.166 -1.783
H -0.341 2.257 -2.776
H -0.789 2.737 -1.141
H 0.615 1.418 1.308
H 2.186 1.820 0.618
H 1.808 0.144 1.045